## Calculated geometry (isolated molecules, Å, at the energy minimum)

30
C12H13NO4
H -3.688 1.123 -2.486
C -1.097 0.347 -0.452
H 2.266 -2.994 0.602
H 5.251 -1.299 2.160
H 4.645 -2.895 1.644
C -2.032 1.117 -1.141
C -2.064 2.599 -1.027
H -3.726 -1.359 -2.713
O -0.332 -3.130 0.246
H -0.392 0.847 0.196
H 4.099 -2.208 3.165
O -2.836 3.309 -1.623
H 1.245 -0.402 0.362
H 1.680 -2.544 2.183
H -2.060 -2.727 -1.463
C -2.063 -1.649 -1.393
C 2.008 -2.133 1.226
C 4.391 -1.961 2.144
H -2.088 4.842 0.317
C -2.976 0.503 -1.961
C -0.132 -1.931 0.121
C -1.106 -1.039 -0.583
C -2.991 -0.880 -2.083
O 3.288 -0.139 1.068
C -1.125 4.493 -0.047
H -0.916 4.960 -1.005
H -0.341 4.712 0.668
N 0.982 -1.340 0.615
O -1.134 3.068 -0.181
C 3.245 -1.290 1.443
SMILES: COC(=O)c1cccc(C(=O)NCC(C)=O)c1

30
C6H14N6O2SSi
H -2.780 1.751 0.579
N 1.294 -0.634 0.814
H -2.718 0.372 1.676
H 1.649 -3.351 -2.488
S -1.663 0.207 -1.773
H -0.073 3.796 1.454
N 1.887 -1.650 0.198
N 0.300 -1.529 -1.581
C 1.349 -2.085 -0.945
H 3.739 -2.962 -0.863
Si -0.461 1.368 1.415
C -2.322 1.370 1.489
N 3.117 -3.723 -1.114
H -0.160 3.207 -0.211
N -1.520 -0.178 -3.340
O -2.809 -0.468 -1.270
H 1.307 2.955 0.749
N 1.895 -3.179 -1.531
H -0.128 1.767 3.812
H 2.950 -4.240 -0.259
C 0.199 -0.043 0.306
H -0.753 0.296 -3.794
O -1.512 1.621 -1.677
C 0.216 1.004 3.110
H 1.305 0.996 3.111
H -1.524 -1.175 -3.504
H -2.628 2.011 2.319
C -0.251 -0.523 -0.943
H -0.123 0.034 3.474
C 0.218 2.984 0.785
SMILES: C[Si](C)(C)c1nnc(NN)nc1S(N)(=O)=O

17
C6H8O2S
C -1.251 0.852 0.717
H -4.064 0.838 2.134
H 2.053 0.323 -2.261
H 2.126 -1.189 0.434
H 1.034 1.565 -0.463
C 1.586 -0.291 -1.505
C 0.935 0.492 -0.376
H 3.125 0.277 -0.013
H -1.175 1.927 0.634
C 2.212 -0.284 -0.148
S 0.762 -1.742 -2.129
H 1.866 -2.480 -2.294
C -2.456 0.301 1.359
O -3.309 1.282 1.729
C -0.302 0.030 0.258
H -0.451 -1.038 0.372
O -2.691 -0.865 1.552
SMILES: O=C(O)/C=C/[C@H]1C[C@H]1S

21
C6H6ClF3N2O2S
N 1.221 2.022 1.049
C 0.086 -1.044 -0.481
F 0.622 -2.368 1.945
O -1.298 -1.151 -0.434
O 0.544 -0.294 -1.572
H 0.649 -0.262 -3.586
H 0.459 -2.069 -0.546
N -0.983 1.473 0.592
F -0.902 -0.916 2.411
Cl -2.474 3.666 0.481
S 0.465 3.484 1.029
H -1.652 -0.284 -0.192
C 0.321 1.100 0.804
C 0.702 -0.348 0.741
H 1.785 -0.395 0.643
H -0.860 -0.957 -2.949
F 1.124 -0.581 3.039
C 0.218 -0.893 -2.816
H 0.649 -1.895 -2.884
C -1.047 2.768 0.684
C 0.369 -1.059 2.043
SMILES: CO[C@H](O)[C@@H](c1nsc(Cl)n1)C(F)(F)F

22
C8H8N2O3S
S -0.014 -2.877 1.909
C 1.566 -1.049 0.578
H -0.513 -3.989 1.357
O -2.551 3.307 -1.651
H 0.550 0.778 2.324
C 0.883 -2.387 0.481
O 1.616 -2.617 -1.605
H -1.072 2.606 1.849
N -2.157 3.181 -0.501
N 0.881 -3.168 -0.531
O -2.501 3.889 0.435
C -0.801 1.279 -1.265
H 1.978 -0.939 1.581
H -1.194 1.442 -2.255
C -1.202 2.102 -0.223
H 0.427 -0.398 -1.787
C 0.103 0.262 -0.995
H 2.386 -1.032 -0.136
C 0.173 0.920 1.321
C -0.731 1.943 1.069
H 1.575 -3.327 -2.250
C 0.599 0.076 0.297
SMILES: O=[N+]([O-])c1ccc(C/C(S)=N\O)cc1

37
C13H16ClF3N2O2
C 0.360 -0.025 -1.550
F -2.846 -2.839 -4.753
C -1.536 -1.325 -1.949
F -2.895 -3.955 -2.928
H 2.775 -2.158 2.181
H 3.361 2.420 3.126
H -0.353 3.724 -0.184
C 0.322 1.078 1.197
C 0.463 2.452 1.358
C 2.336 0.668 2.452
H 1.318 -3.141 2.152
H 0.081 -1.411 1.302
H -1.563 2.961 0.849
F -1.012 -3.294 -3.716
C 1.582 2.926 2.049
H 0.975 0.668 -2.119
H -0.841 1.740 -1.092
N 1.031 -1.187 1.551
H 0.299 -1.758 -2.731
C -0.571 3.410 0.839
C -2.064 -0.032 -1.358
O -0.789 0.531 0.573
H 0.981 -0.522 -0.802
H 1.706 3.992 2.183
Cl -1.430 -2.609 -0.621
C -0.818 0.680 -0.846
O -2.457 -1.775 -2.917
H 1.564 -1.963 3.456
C -2.294 -2.954 -3.557
C 1.705 -2.154 2.387
C 1.238 0.164 1.751
N -0.278 -0.976 -2.466
C 2.506 2.042 2.583
H -0.591 4.306 1.456
H -2.522 0.522 -2.176
H -2.792 -0.195 -0.571
H 3.051 -0.009 2.895
SMILES: CNc1cccc(C)c1O[C@H]1CN[C@](Cl)(OC(F)(F)F)C1